Electron affinities of radicals (calculated, isolated molecules, 298.15 K, from a machine-learned potential, ±0.4 kcal/mol)

radical              anion                 electron affinity (kcal/mol)
O=CC(=O)C(=O)[CH]CO  O=CC(=O)C(=O)[CH-]CO  71.4
O=CC(=O)[C]1CC1      O=CC(=O)[C-]1CC1      51.8
O=CC(=O)[C]1CO1      O=CC(=O)[C-]1CO1      48.3